## Geometry and vibrations (calculated, isolated molecules, Å, at the energy minimum)

### O[C@@H]1CCc2ncnc(C[C@H]3CCc4nnccc4C3)c2C1, C17H20N4O

42
O[C@@H]1CCc2ncnc(C[C@H]3CCc4nnccc4C3)c2C1
O -0.4715 4.1061 -2.1666
C 0.5776 3.4538 -1.4578
C 1.6789 2.9862 -2.3970
C 1.1090 2.0859 -3.4833
C 0.1986 1.0243 -2.9384
N -0.0621 -0.0035 -3.7573
C -0.8837 -0.9342 -3.2902
N -1.4677 -0.9620 -2.0938
C -1.2026 0.0638 -1.2760
C -1.8328 -0.0027 0.0848
C -0.8788 -0.5244 1.1643
C -1.5714 -0.5832 2.5217
C -0.5703 -0.9061 3.6221
C 0.3108 -2.0736 3.2693
N 0.9782 -2.6145 4.2922
N 1.8064 -3.6338 4.0936
C 1.9583 -4.1067 2.8585
C 1.2926 -3.5917 1.7533
C 0.4292 -2.5318 1.9494
C -0.3462 -1.9119 0.8185
C -0.3587 1.1132 -1.6624
C -0.0533 2.2719 -0.7456
H -0.0955 4.8391 -2.6586
H 0.9908 4.1327 -0.7062
H 2.4265 2.4474 -1.8095
H 2.1844 3.8451 -2.8429
H 1.8980 1.5974 -4.0529
H 0.5295 2.6770 -4.1950
H -1.1017 -1.7634 -3.9509
H -2.1974 0.9815 0.3839
H -2.6904 -0.6730 0.0172
H -0.0276 0.1607 1.2487
H -2.0680 0.3642 2.7372
H -2.3498 -1.3514 2.4826
H -1.0628 -1.1212 4.5692
H 0.0721 -0.0390 3.7982
H 2.6493 -4.9330 2.7672
H 1.4529 -4.0104 0.7684
H 0.2800 -1.8823 -0.0744
H -1.1934 -2.5590 0.5697
H -0.9642 2.6172 -0.2561
H 0.6270 1.9454 0.0450

Vibrational wavenumbers, cm⁻¹: 18, 33, 35, 64, 70, 89, 124, 177, 194, 217, 238, 269, 276, 280, 291, 360, 366, 384, 406, 406, 443, 458, 467, 487, 519, 529, 540, 559, 616, 621, 648, 674, 737, 749, 758, 794, 837, 841, 852, 862, 885, 893, 896, 925, 931, 947, 972, 990, 990, 1008, 1022, 1029, 1066, 1077, 1088, 1098, 1111, 1129, 1135, 1155, 1165, 1168, 1177, 1184, 1211, 1225, 1234, 1245, 1254, 1264, 1268, 1282, 1300, 1301, 1316, 1328, 1355, 1357, 1366, 1382, 1383, 1389, 1403, 1408, 1420, 1432, 1438, 1465, 1467, 1473, 1476, 1483, 1486, 1493, 1496, 1502, 1597, 1601, 1613, 1626, 3007, 3016, 3021, 3026, 3033, 3033, 3042, 3047, 3053, 3077, 3078, 3080, 3090, 3101, 3102, 3108, 3178, 3182, 3198, 3836
Zero-point energy: 221.6 kcal/mol
Entropy at 298.15 K (vibrations below 60 cm^-1 counted as 60): 573.7 J/(mol K)
Rotational constants (GHz): 0.546, 0.144, 0.136

### CC(=O)CC[C@@H](O)[C@@H](O)[Si](C)(C)C, C9H20O3Si

33
CC(=O)CC[C@@H](O)[C@@H](O)[Si](C)(C)C
C -0.3737 -3.9436 -0.7539
C -1.3178 -2.8243 -1.0905
O -1.5689 -2.5268 -2.2440
C -1.9124 -2.0414 0.0547
C -1.0758 -0.7883 0.3549
C -0.8240 0.0877 -0.8731
O -2.0107 0.2468 -1.6457
C -0.3770 1.4951 -0.5128
O -1.4259 2.1909 0.1692
Si 1.1933 1.6930 0.5348
C 2.5012 0.5226 -0.1154
C 0.8386 1.3679 2.3381
C 1.7543 3.4595 0.3297
H 0.3732 -3.5979 -0.0380
H -0.9304 -4.7471 -0.2698
H 0.1072 -4.3181 -1.6517
H -1.9695 -2.6611 0.9494
H -2.9193 -1.7395 -0.2280
H -1.5982 -0.1998 1.1093
H -0.1115 -1.0800 0.7790
H -0.0451 -0.3666 -1.4960
H -2.1639 -0.5882 -2.1061
H -0.1781 1.9958 -1.4712
H -2.2100 2.0996 -0.3821
H 2.6795 0.6821 -1.1803
H 3.4480 0.6786 0.4041
H 2.2183 -0.5224 0.0221
H -0.0259 1.9520 2.6549
H 0.6303 0.3184 2.5444
H 1.6918 1.6656 2.9499
H 0.9681 4.1439 0.6498
H 1.9896 3.6824 -0.7120
H 2.6445 3.6633 0.9264

Vibrational wavenumbers, cm⁻¹: 32, 50, 53, 86, 109, 131, 140, 144, 153, 163, 167, 172, 192, 197, 213, 220, 265, 303, 333, 378, 391, 454, 497, 530, 592, 610, 630, 645, 680, 702, 707, 720, 764, 780, 782, 814, 862, 867, 884, 922, 942, 1000, 1008, 1035, 1084, 1097, 1124, 1182, 1194, 1234, 1267, 1273, 1287, 1288, 1294, 1327, 1345, 1362, 1394, 1401, 1415, 1436, 1456, 1460, 1463, 1468, 1470, 1471, 1479, 1482, 1491, 1500, 1754, 2965, 3010, 3024, 3028, 3032, 3037, 3040, 3062, 3099, 3105, 3107, 3109, 3111, 3113, 3117, 3123, 3124, 3165, 3725, 3786
Zero-point energy: 176.8 kcal/mol
Entropy at 298.15 K (vibrations below 60 cm^-1 counted as 60): 565.1 J/(mol K)
Rotational constants (GHz): 1.122, 0.380, 0.343

### O=P(O)(O)OC[C@@H](O)CCc1ccccc1, C10H15O5P

31
O=P(O)(O)OC[C@@H](O)CCc1ccccc1
O -1.6744 -3.3366 2.3778
P -0.2990 -3.5158 2.8439
O 0.5904 -4.5668 2.0942
O -0.1329 -4.0434 4.3144
O 0.5289 -2.1635 2.8330
C 0.1250 -1.1123 1.9515
C 0.5192 -1.3999 0.5128
O 0.0233 -2.6740 0.1030
C 0.0415 -0.3061 -0.4293
C 0.7172 1.0483 -0.2015
C 0.3003 2.0524 -1.2413
C -0.7753 2.9091 -1.0133
C -1.1916 3.8054 -1.9921
C -0.5340 3.8555 -3.2158
C 0.5413 3.0057 -3.4537
C 0.9529 2.1111 -2.4725
H 0.6885 -4.2702 1.1761
H -0.9318 -3.8918 4.8254
H -0.9563 -0.9772 2.0229
H 0.6251 -0.2171 2.3110
H 1.6054 -1.4920 0.4537
H -0.9158 -2.7255 0.3274
H 0.2389 -0.6395 -1.4488
H -1.0433 -0.1973 -0.3372
H 0.4696 1.4356 0.7879
H 1.8016 0.9167 -0.2327
H -1.2879 2.8768 -0.0600
H -2.0256 4.4649 -1.7975
H -0.8542 4.5528 -3.9767
H 1.0607 3.0414 -4.4010
H 1.7923 1.4535 -2.6615

Vibrational wavenumbers, cm⁻¹: 18, 24, 44, 57, 92, 109, 130, 176, 187, 235, 252, 256, 318, 338, 372, 398, 410, 426, 450, 462, 497, 521, 536, 560, 611, 629, 630, 711, 763, 770, 811, 830, 858, 880, 926, 937, 953, 968, 986, 1005, 1019, 1047, 1052, 1063, 1067, 1089, 1108, 1117, 1142, 1147, 1172, 1186, 1199, 1236, 1264, 1296, 1303, 1305, 1337, 1351, 1362, 1367, 1398, 1428, 1452, 1489, 1490, 1501, 1508, 1534, 1634, 1655, 3026, 3036, 3051, 3066, 3075, 3098, 3136, 3167, 3167, 3186, 3196, 3208, 3703, 3729, 3865
Zero-point energy: 157.5 kcal/mol
Entropy at 298.15 K (vibrations below 60 cm^-1 counted as 60): 536.2 J/(mol K)
Rotational constants (GHz): 1.707, 0.153, 0.149

### C=C(CO/C=C\[Si](C)(C)C)OC(C)=O, C10H18O3Si

32
C=C(CO/C=C\[Si](C)(C)C)OC(C)=O
C 0.9351 0.4618 2.0786
C -0.3781 0.5990 2.1705
C -1.3527 0.6761 1.0337
O -0.7463 0.3889 -0.2074
C -0.5183 -0.9424 -0.4280
C 0.2079 -1.3527 -1.4702
Si 1.0252 -0.2197 -2.7020
C 2.1968 0.9456 -1.8274
C -0.2604 0.7737 -3.6225
C 1.9835 -1.2877 -3.8991
O -0.9770 0.7793 3.4226
C -1.6652 -0.2881 3.9125
C -2.2315 0.0287 5.2612
O -1.7723 -1.3289 3.3247
H 1.4004 0.3786 1.1095
H 1.5460 0.4320 2.9675
H -1.7489 1.6886 0.9608
H -2.1852 -0.0056 1.2237
H -0.9767 -1.6035 0.3017
H 0.2984 -2.4289 -1.5622
H 1.6557 1.5697 -1.1156
H 2.6962 1.6030 -2.5414
H 2.9667 0.3962 -1.2833
H 0.2065 1.4572 -4.3338
H -0.8575 1.3612 -2.9247
H -0.9359 0.1206 -4.1760
H 2.7479 -1.8678 -3.3800
H 2.4821 -0.6799 -4.6556
H 1.3252 -1.9884 -4.4146
H -2.7565 0.9800 5.2336
H -1.4142 0.1223 5.9742
H -2.8969 -0.7693 5.5692

Vibrational wavenumbers, cm⁻¹: 23, 27, 35, 56, 67, 82, 95, 107, 153, 167, 169, 178, 180, 194, 213, 221, 230, 272, 320, 370, 418, 432, 470, 520, 597, 603, 647, 677, 683, 697, 702, 716, 738, 750, 774, 793, 864, 864, 870, 878, 909, 920, 960, 976, 986, 1042, 1071, 1072, 1156, 1220, 1243, 1267, 1280, 1284, 1291, 1325, 1399, 1410, 1420, 1425, 1457, 1462, 1464, 1468, 1472, 1481, 1481, 1487, 1499, 1656, 1731, 1813, 3025, 3026, 3027, 3043, 3067, 3100, 3106, 3109, 3110, 3111, 3115, 3119, 3137, 3144, 3167, 3175, 3184, 3277
Zero-point energy: 164.4 kcal/mol
Entropy at 298.15 K (vibrations below 60 cm^-1 counted as 60): 587.5 J/(mol K)
Rotational constants (GHz): 1.627, 0.230, 0.226